# Isomers (calculated, gas phase, 298.15 K)

## C10H15N3O2S (±0.7 kcal/mol)

| isomer | ΔH relative to the lowest isomer listed (kcal/mol) |
| --- | --- |
| O=C(O)[C@H]1CCCC[C@@H](Sc2ncn[nH]2)C1 | 0.0 |
| O=S(=O)(Nc1ncccn1)C1CCCCC1 | 2.7 |
| CC(=O)Nc1ncc(C)c(N(C)CO)c1S | 6.4 |
| O=S(=O)(Nc1ccncc1)[C@H]1CCCNC1 | 16.8 |
| O=S(=O)(N[C@H]1CCCCN1)c1cccnc1 | 18.4 |
| CCN(C)c1cc(C(=O)OC)c(CS)nn1 | 31.8 |
| NCc1nnccc1S(=O)(=O)C1CCCC1 | 43.4 |
| C1CC[C@]2(Oc3nnno3)SCCC[C@H]2C1 | 49.4 |

## C8H7BrClN (±0.2 kcal/mol)

| isomer | ΔH relative to the lowest isomer listed (kcal/mol) |
| --- | --- |
| Clc1ccc([C@H]2N[C@@H]2Br)cc1 | 0.0 |
| Clc1ccc([C@H]2N[C@H]2Br)cc1 | 1.2 |